## Calculated reaction enthalpies from bond strengths (isolated molecules, 298.15 K, bond dissociation enthalpies in kJ/mol, from a machine-learned potential, ±2 kJ/mol)

COC(=O)CC(C)(C)C(C)(C)C + hydrogen peroxide, OO -> COC(=O)CO + CC(C)(C)C(C)(C)O; broken C-C in COC(=O)CC(C)(C)C(C)(C)C 335, O-O in hydrogen peroxide, OO 210; formed C-O in COC(=O)CO 380, C-O in CC(C)(C)C(C)(C)O 398; ΔH 545 - 778 = -233 kJ/mol